**Calculated geometry (gas phase, Å, at the energy minimum)**

**CC(C)(C)[C@H](O)CCO[C@@H]1CN[C@@H](S(N)(=O)=O)N1, C10H23N3O4S**

Rotational constants (GHz): 0.664, 0.205, 0.176

41
C10H23N3O4S
H 1.166 -0.335 1.369
H 1.115 0.602 2.850
H 0.468 -0.297 -5.814
N -0.102 -0.818 -5.164
C 0.763 0.576 1.817
N 0.977 -0.246 -1.423
C 0.314 0.037 -2.681
C -0.939 -0.678 3.989
C -0.763 0.548 1.811
H -3.271 -0.481 1.461
N 0.841 1.283 -3.195
H 0.922 2.710 1.543
H 0.339 -0.560 -0.706
C 2.074 1.504 -2.427
O 1.068 1.867 -0.277
H 0.181 2.022 -2.994
H -0.556 -1.615 -5.585
S 0.747 -1.287 -3.835
C -1.004 -1.971 1.852
H 0.122 -0.908 4.088
H -0.775 0.032 -2.631
C 1.775 0.898 -1.063
H -1.492 -1.444 4.533
O -1.263 0.560 0.475
O 0.140 -2.499 -3.379
H -1.116 1.451 2.331
C -1.389 -0.657 2.530
O 2.151 -1.212 -4.090
H 2.669 0.596 -0.515
H 2.890 0.962 -2.901
H -1.300 -1.972 0.804
H -1.510 -2.801 2.346
H -1.131 0.280 4.476
H -0.755 1.225 -0.005
C -2.910 -0.499 2.487
H 0.068 -2.162 1.911
H -3.385 -1.329 3.010
H 2.310 2.561 -2.363
C 1.346 1.798 1.121
H -3.217 0.428 2.975
H 2.429 1.831 1.272

**CC(C)(C)[C@H](O)Cc1ccc(NN)cc1C[C@]12CCC[C@H]1CCO2, C20H32N2O2**

Rotational constants (GHz): 0.255, 0.194, 0.125

56
C20H32N2O2
C 0.276 1.271 0.523
H 4.291 -0.207 0.505
H -5.750 -0.889 0.725
O 1.233 -0.733 1.551
H -3.078 0.042 2.003
H 2.197 -1.190 -0.232
C -1.193 -1.167 -0.481
H -0.376 -1.789 -2.956
C 3.127 1.887 2.622
C 0.889 1.169 2.974
C 2.377 -1.204 0.847
H -2.914 -3.242 0.237
H -5.306 -0.592 -0.963
H 2.883 1.690 0.455
H 2.462 1.069 -5.730
H 3.044 2.314 -3.355
C 2.748 1.102 1.360
H 0.397 2.357 0.523
C 0.094 -0.876 -2.611
H -4.632 -3.092 0.586
H 2.554 -2.230 1.164
H -0.734 1.067 0.881
C 1.300 1.431 -1.746
C -3.255 -1.011 1.772
C 3.483 -0.240 1.235
H -2.357 -1.572 2.029
H 0.187 0.473 3.431
N 3.081 1.103 -4.933
H -0.864 -1.187 0.554
C -0.189 -0.425 -1.324
H 2.885 2.945 2.494
H -2.524 0.513 -0.301
O -3.053 -0.621 -1.937
H 1.765 2.353 -1.415
H 1.148 -0.592 -4.459
C 1.572 0.971 -3.039
H 4.191 1.816 2.849
C 0.451 0.751 -0.881
H -1.253 -2.198 -0.830
H -4.061 -1.360 2.418
N 2.403 1.733 -3.869
H -4.891 0.589 0.282
H 2.172 1.897 4.604
C -4.982 -0.478 0.069
H -2.362 -0.260 -2.499
C 0.966 -0.205 -3.467
H 0.412 2.151 2.918
H 2.582 0.299 3.987
H 3.316 0.147 -4.682
H -4.044 -2.826 -1.060
C 2.224 1.290 3.702
C -2.588 -0.545 -0.593
H 3.903 -0.528 2.199
C -3.815 -2.678 -0.005
C 1.256 0.700 1.561
C -3.651 -1.192 0.307